## Geometry, computed (isolated molecules, Å, at the energy minimum)

### NCC[C@]1(Br)CCOCO1, C6H12BrNO2

Rotational constants (GHz): 1.103, 0.868, 0.612

22
NCC[C@]1(Br)CCOCO1
N 1.9862 -1.6877 -1.3672
C 2.1703 -0.2525 -1.1533
C 1.5347 0.1884 0.1580
C 0.0380 0.4262 0.1246
Br -0.2839 2.0505 -1.0488
C -0.5395 0.7584 1.4940
C -2.0552 0.7256 1.4708
O -2.4869 -0.5092 0.9088
C -2.0078 -0.6354 -0.3869
O -0.5881 -0.6714 -0.4398
H 2.4542 -1.9709 -2.2174
H 1.0024 -1.8860 -1.4877
H 3.2419 -0.0665 -1.0845
H 1.7862 0.3709 -1.9664
H 1.9958 1.1096 0.5132
H 1.7141 -0.5909 0.9031
H -0.1683 1.7244 1.8307
H -0.1821 -0.0153 2.1771
H -2.4664 0.7696 2.4750
H -2.4540 1.5577 0.8839
H -2.3509 0.1954 -1.0121
H -2.3407 -1.5909 -0.7752

### NCC[C@H]1CCOc2cn(C(N)=O)nc2[C@@H]1[C@@H](O)c1ccon1, C14H19N5O4

Rotational constants (GHz): 0.318, 0.215, 0.158

42
NCC[C@H]1CCOc2cn(C(N)=O)nc2[C@@H]1[C@@H](O)c1ccon1
N -2.2022 1.3042 -3.5497
C -2.7465 0.0275 -3.0918
C -1.7923 -0.6340 -2.1061
C -1.4113 0.2489 -0.9168
C -2.6797 0.7739 -0.2259
C -2.5134 1.3049 1.1863
O -1.5165 2.3232 1.2924
C -0.2587 1.8355 1.3678
C 0.8103 2.4873 1.9240
N 1.8809 1.6637 1.7415
C 3.1976 1.9049 2.1972
N 4.0377 0.8811 1.9355
O 3.4795 2.9459 2.7402
N 1.5488 0.5156 1.1123
C 0.2440 0.5960 0.8801
C -0.4868 -0.4618 0.0983
C 0.5041 -1.4514 -0.5269
O 1.4309 -0.8358 -1.3975
C 1.2086 -2.2815 0.5164
C 2.5482 -2.7603 0.4743
C 2.6574 -3.4742 1.6178
O 1.5064 -3.4518 2.3044
N 0.5843 -2.6871 1.5908
H -1.3205 1.1545 -4.0242
H -2.8232 1.7348 -4.2210
H -2.9396 -0.6808 -3.9054
H -3.7063 0.2269 -2.6146
H -2.2529 -1.5609 -1.7487
H -0.8856 -0.9123 -2.6483
H -0.8681 1.1083 -1.3130
H -3.4144 -0.0376 -0.1647
H -3.1119 1.5571 -0.8489
H -2.2737 0.5055 1.8919
H -3.4385 1.7739 1.5138
H 0.9096 3.4353 2.4180
H 4.9529 0.9344 2.3387
H 3.6607 0.0035 1.6240
H -1.1004 -1.0574 0.7822
H -0.0577 -2.1454 -1.1503
H 1.8996 -0.1800 -0.8671
H 3.2822 -2.5948 -0.2916
H 3.4561 -4.0397 2.0642

### NCC[C@H]1Cc2cccc(C(N)=O)c2S[C@H]1S, C12H16N2OS2

Rotational constants (GHz): 0.532, 0.307, 0.221

33
NCC[C@H]1Cc2cccc(C(N)=O)c2S[C@H]1S
N -3.8775 0.5183 0.4375
C -2.7146 1.0343 -0.2854
C -1.5376 1.2246 0.6595
C -1.1831 -0.0285 1.4568
C -0.9874 -1.2631 0.5811
C 0.0900 -1.1037 -0.4591
C -0.1057 -1.6700 -1.7169
C 0.8431 -1.5609 -2.7229
C 2.0177 -0.8724 -2.4680
C 2.2577 -0.3087 -1.2170
C 3.5779 0.4046 -1.0976
N 4.2848 0.2060 0.0432
O 4.0147 1.0650 -2.0224
C 1.2851 -0.4107 -0.2043
S 1.5724 0.4485 1.3251
C 0.0742 0.1289 2.3040
S 0.0136 1.3972 3.5931
H -4.1835 1.1957 1.1252
H -4.6545 0.3827 -0.1949
H -2.4528 0.3116 -1.0596
H -2.9049 1.9847 -0.7947
H -1.7775 2.0278 1.3617
H -0.6757 1.5602 0.0785
H -1.9993 -0.2408 2.1494
H -0.7422 -2.1105 1.2288
H -1.9279 -1.5139 0.0920
H -1.0321 -2.1992 -1.9024
H 0.6654 -1.9995 -3.6938
H 2.7714 -0.7453 -3.2314
H 3.8903 -0.2619 0.8378
H 5.1291 0.7370 0.1573
H 0.2290 -0.7907 2.8689
H 0.0398 2.4529 2.7706

### NCCC[C@]1(C(F)F)CNc2c(/C=N\O)cccc21, C13H17F2N3O

Rotational constants (GHz): 0.470, 0.282, 0.241

36
NCCC[C@]1(C(F)F)CNc2c(/C=N\O)cccc21
N 0.4291 -3.7105 -0.6680
C 1.3476 -3.3128 0.4001
C 1.2477 -1.8124 0.6341
C 1.7520 -1.0158 -0.5654
C 1.1987 0.4101 -0.6570
C 1.7153 1.0346 -1.9437
F 3.0789 1.0645 -1.9459
F 1.3046 2.3217 -2.0621
C 1.5432 1.3143 0.5516
N 0.3134 2.0574 0.8412
C -0.7533 1.4130 0.2522
C -2.1218 1.6583 0.4134
C -2.7076 2.6651 1.3042
N -2.4228 3.0049 2.5053
O -1.3649 2.2460 3.0454
C -3.0061 0.9387 -0.4092
C -2.5692 -0.0172 -1.3101
C -1.1977 -0.2661 -1.4429
C -0.3129 0.4550 -0.6712
H 0.5381 -4.6918 -0.8841
H -0.5270 -3.5852 -0.3597
H 2.3600 -3.5683 0.0815
H 1.1638 -3.8374 1.3435
H 0.2022 -1.5633 0.8361
H 1.8104 -1.5541 1.5327
H 1.4630 -1.5524 -1.4727
H 2.8428 -0.9780 -0.5518
H 1.3906 0.4899 -2.8312
H 1.8371 0.6986 1.4045
H 2.3614 1.9943 0.3207
H 0.1650 2.3553 1.7935
H -3.5605 3.2160 0.9238
H -1.3300 2.5775 3.9456
H -4.0665 1.1348 -0.3141
H -3.2836 -0.5637 -1.9078
H -0.8412 -1.0211 -2.1325

### NCCCCOC(=O)c1cccc(CN)c1CN, C13H21N3O2

Rotational constants (GHz): 1.003, 0.151, 0.139

39
NCCCCOC(=O)c1cccc(CN)c1CN
N -0.7166 -4.5968 4.9455
C -0.4493 -3.9592 3.6614
C -1.6794 -3.4296 2.9295
C -1.3765 -2.8390 1.5553
C -0.5456 -1.5798 1.6424
O -0.4294 -1.0535 0.3096
C 0.2856 0.0786 0.2124
O 0.7745 0.6280 1.1728
C 0.4261 0.5358 -1.1967
C 0.4859 -0.4323 -2.2037
C 0.7280 -0.0564 -3.5131
C 0.9021 1.2902 -3.8138
C 0.8178 2.2667 -2.8266
C 0.9880 3.7124 -3.2132
N -0.3200 4.3743 -3.2862
C 0.5655 1.8979 -1.4956
C 0.4428 2.9694 -0.4393
N 1.7686 3.3133 0.0833
H -1.1456 -3.9362 5.5803
H -1.3782 -5.3534 4.8285
H 0.2625 -3.1525 3.8398
H 0.0608 -4.6855 3.0247
H -2.3907 -4.2506 2.8128
H -2.1725 -2.6778 3.5531
H -0.8544 -3.5744 0.9392
H -2.3087 -2.5985 1.0429
H 0.4543 -1.7606 2.0330
H -1.0217 -0.8315 2.2768
H 0.3580 -1.4723 -1.9436
H 0.7914 -0.8032 -4.2914
H 1.1095 1.5915 -4.8333
H 1.5871 4.2215 -2.4589
H 1.5442 3.7511 -4.1554
H -0.2073 5.3389 -3.5702
H -0.8921 3.9251 -3.9898
H 0.0119 3.8531 -0.9045
H -0.2500 2.6366 0.3363
H 1.6879 4.1152 0.6957
H 2.0859 2.5432 0.6600